# Electron affinities of radicals (calculated, isolated molecules, 298.15 K, machine-learned potential, ±0.5 kcal/mol)

| radical | anion | electron affinity (kcal/mol) |
| --- | --- | --- |
| [O]B(O)C=C=Cc1ccco1 | [O-]B(O)C=C=Cc1ccco1 | 78.8 |